Cup cut from germanium, Ge54H58, heated, 1.5 ps at each temperature, calculated

| temperature (K) | bonds left from before heating | pieces | outcome |
| --- | --- | --- | --- |
| 300 | 100% | 1 | holds its shape |
| 700 | 100% | 1 | holds its shape |
| 1100 | 100% | 1 | holds its shape |
| 1600 | 100% | 1 | holds its shape |
| 2200 | 94% | 1 | holds its shape |

Dumbbell cut from potassium bromide, K14Br14

Root-mean-square spreads of the atoms along three axes (Å): as cut 6.6 × 1.9 × 1.6, relaxed 4.6 × 2.3 × 1.9

Energy released: 2.3 eV, ±2%

As cut (Å):
Br -9.61 -3.21 -3.21
K -9.59 -3.17 0.01
K -9.60 0.01 -3.21
Br -9.60 0.02 -0.00
K -6.37 -3.20 -3.19
Br -6.40 -3.18 0.03
Br -6.38 0.01 -3.22
K -6.39 0.03 -0.01
K -3.22 -3.20 -0.01
K -3.21 -0.01 -3.19
Br -3.18 0.02 -0.00
Br -0.01 -3.20 -0.01
Br -0.01 -0.04 -3.23
K 0.03 -0.01 0.02
Br 3.24 -3.17 -3.23
K 3.21 -3.18 -0.01
K 3.24 -0.05 -3.19
Br 3.22 0.01 0.00
K 6.39 -3.21 -3.19
Br 6.43 -3.16 0.03
Br 6.42 -0.01 -3.20
K 6.39 0.01 0.00
K 6.40 3.22 -3.20
Br 6.40 3.23 0.00
Br 9.61 -3.19 -3.19
K 9.59 -3.24 -0.01
K 9.60 0.03 -3.18
Br 9.60 0.00 -0.00

Relaxed (Å):
Br -4.38 -4.32 -4.73
K -6.62 -4.15 -2.62
K -4.82 -1.34 -5.34
Br -7.21 -1.17 -3.35
K -2.33 -3.51 -2.50
Br -4.64 -3.41 -0.22
Br -2.75 -0.23 -3.16
K -5.26 -0.46 -1.07
K -2.99 -2.00 2.09
K -2.66 2.60 -1.70
Br -3.25 0.97 0.92
Br -0.14 -1.62 3.02
Br 0.27 2.90 -1.18
K 0.06 1.20 1.61
Br 0.60 -3.22 -1.64
K 2.11 -2.82 1.16
K 0.65 -0.13 -2.32
Br 2.74 0.17 0.34
K 3.56 -3.00 -2.96
Br 4.91 -3.50 -0.07
Br 3.36 0.04 -3.85
K 6.01 -0.41 0.27
K 3.44 2.48 -1.81
Br 6.42 2.16 -1.52
Br 6.26 -3.32 -4.42
K 7.53 -4.13 -1.74
K 6.76 -0.24 -3.59
Br 8.59 -1.36 -1.20

Dumbbell cut from silicon, H52Si42, heated, 1.5 ps at each temperature

temperature (K)  bonds left from before heating  pieces  outcome
300              100%                            1       holds its shape
700              100%                            1       holds its shape
1100             99%                             1       holds its shape
1600             99%                             1       holds its shape
2200             94%                             1       bends but holds

Rocket cut from silicon, H34Si29, heated, 1.5 ps at each temperature

{"temperature (K)": "300", "bonds left from before heating": "100%", "pieces": "1", "outcome": "bends but holds"}
{"temperature (K)": "700", "bonds left from before heating": "100%", "pieces": "1", "outcome": "holds its shape"}
{"temperature (K)": "1100", "bonds left from before heating": "100%", "pieces": "1", "outcome": "holds its shape"}
{"temperature (K)": "1600", "bonds left from before heating": "100%", "pieces": "1", "outcome": "bends but holds"}
{"temperature (K)": "2200", "bonds left from before heating": "100%", "pieces": "1", "outcome": "bends but holds"}